Distorted molecules: computed positions (Å) and forces (eV/Å, ±0.009); atoms in the order of the SMILES, hydrogens last

## C=CC[C@H]1CCC=C[C@@H]1C(=C)C

Energy above the relaxed shape: 2.885 eV

atom,x (Å),y (Å),z (Å),Fx (eV/Å),Fy (eV/Å),Fz (eV/Å)
C1,-0.643,0.462,3.841,2.202,-3.370,1.204
C2,-1.057,0.388,2.595,-1.139,0.512,-0.657
C3,-0.678,-0.508,1.505,2.621,-0.680,-0.137
C4,0.092,0.314,0.383,0.758,-3.950,0.460
C5,1.424,0.961,0.799,-0.376,-4.121,-2.024
C6,1.936,1.764,-0.334,0.424,2.225,-0.528
C7,2.008,1.012,-1.673,0.992,4.350,3.647
C8,1.340,-0.034,-1.874,-3.973,-4.108,2.166
C9,0.359,-0.695,-0.745,0.601,-0.588,-3.260
C10,-0.930,-1.332,-1.504,3.477,14.488,1.336
C11,-1.099,-2.510,-1.548,-0.535,-11.473,-0.033
C12,-1.818,-0.230,-2.125,1.728,-2.475,1.366
H13,0.098,-0.390,4.242,-1.594,2.057,-0.876
H14,-1.070,1.085,4.580,-0.146,0.803,0.397
H15,-1.744,1.112,2.234,-0.822,0.906,0.137
H16,-1.472,-1.134,1.045,0.216,0.726,0.424
H17,0.072,-1.211,1.958,-0.497,0.181,-0.662
H18,-0.562,0.984,-0.049,-1.389,2.059,-0.569
H19,1.225,1.467,1.637,-0.333,2.411,3.140
H20,2.154,0.124,1.098,-0.930,1.055,-0.576
H21,2.934,2.093,-0.002,-0.093,0.128,-0.621
H22,1.317,2.762,-0.433,1.021,-1.830,-0.009
H23,2.536,1.499,-2.410,1.310,0.742,-1.601
H24,1.408,-0.489,-2.799,-0.175,-1.227,-1.714
H25,0.878,-1.612,-0.444,0.169,0.317,0.621
H26,-0.341,-3.222,-1.168,-0.738,0.339,-0.037
H27,-1.968,-2.907,-1.991,-0.802,-0.766,-0.638
H28,-2.557,-0.740,-2.630,-1.782,-0.507,-1.412
H29,-1.285,0.465,-2.689,1.092,0.682,-1.402
H30,-2.208,0.344,-1.365,-1.289,1.115,1.862

## CC(C)/C=N/C(=O)COc1ccccc1

Energy above the relaxed shape: 0.468 eV

atom,x (Å),y (Å),z (Å),Fx (eV/Å),Fy (eV/Å),Fz (eV/Å)
C1,-1.683,1.606,2.371,0.287,-0.376,-0.532
C2,-0.671,2.005,1.286,-0.097,-0.798,0.336
C3,0.771,1.672,1.665,-1.190,-2.171,0.687
C4,-0.956,1.386,-0.047,-0.087,-0.024,-0.610
N5,-1.929,0.589,-0.244,0.023,-0.527,-0.132
C6,-2.106,0.022,-1.512,-0.453,2.436,-2.225
O7,-2.454,0.708,-2.508,0.784,-1.890,2.398
C8,-1.935,-1.478,-1.616,1.442,0.544,1.303
O9,-1.062,-2.023,-0.613,-0.164,0.368,-0.732
C10,0.266,-1.705,-0.717,-0.550,0.670,-1.060
C11,1.029,-2.119,0.345,2.296,1.440,-1.530
C12,2.400,-1.771,0.334,-0.378,-0.516,-0.251
C13,2.967,-1.067,-0.727,-0.286,0.345,-0.573
C14,2.149,-0.640,-1.810,0.434,-0.980,1.940
C15,0.813,-0.963,-1.813,-0.791,-0.433,0.831
H16,-2.694,1.839,2.046,-0.034,0.020,0.020
H17,-1.470,2.153,3.285,0.036,-0.067,0.094
H18,-1.640,0.522,2.551,0.024,0.349,0.055
H19,-0.737,3.060,1.171,-0.041,1.105,-0.316
H20,0.857,0.559,1.809,-0.015,0.954,-0.107
H21,1.057,2.133,2.577,0.119,0.483,0.898
H22,1.470,1.939,0.939,1.027,0.505,-1.361
H23,-0.283,1.620,-0.901,-0.143,-0.020,0.613
H24,-1.623,-1.747,-2.599,0.139,-0.134,-0.755
H25,-2.851,-1.909,-1.374,-1.676,-0.775,0.119
H26,0.604,-2.671,1.107,-0.781,-0.959,1.448
H27,3.023,-2.143,1.137,0.053,0.176,0.009
H28,4.034,-0.840,-0.757,-0.370,-0.081,0.176
H29,2.546,-0.056,-2.590,0.502,0.501,-0.835
H30,0.200,-0.600,-2.627,-0.110,-0.147,0.093